# Effects of one substituent (computed, gas phase, 298.15 K, ±0.03 eV)

## Bond dissociation enthalpy

substituent: molecule | product | bond dissociation enthalpy (eV)
vinyl: C=CCC#CCOC | C=C[CH]C#CCOC + [H] | 3.409
ethynyl: C#CCC#CCOC | C#C[CH]C#CCOC + [H] | 3.493
amino: COCC#CCN | COCC#C[CH]N + [H] | 3.528
hydroxy: COCC#CCO | COCC#C[CH]O + [H] | 3.604
cyano: COCC#CCC#N | COCC#C[CH]C#N + [H] | 3.622
methylthio: COCC#CCSC | COCC#C[CH]SC + [H] | 3.626
acetyl: COCC#CCC(C)=O | COCC#C[CH]C(C)=O + [H] | 3.675
methoxycarbonyl: COCC#CCC(=O)OC | COCC#C[CH]C(=O)OC + [H] | 3.680
methoxy: COCC#CCOC | CO[CH]C#CCOC + [H] | 3.687
carbamoyl: COCC#CCC(N)=O | COCC#C[CH]C(N)=O + [H] | 3.734
cyclopropyl: COCC#CCC1CC1 | COCC#C[CH]C1CC1 + [H] | 3.738
chloro: COCC#CCCl | COCC#C[CH]Cl + [H] | 3.772
bromo: COCC#CCBr | COCC#C[CH]Br + [H] | 3.824
ethyl: CCCC#CCOC | CC[CH]C#CCOC + [H] | 3.848
fluoro: COCC#CCF | COCC#C[CH]F + [H] | 3.851
benzyl: COCC#CCCc1ccccc1 | COCC#C[CH]Cc1ccccc1 + [H] | 3.891
aminomethyl: COCC#CCCN | COCC#C[CH]CN + [H] | 3.897
hydroxymethyl: COCC#CCCO | COCC#C[CH]CO + [H] | 3.915
methylsulfonyl: COCC#CCS(C)(=O)=O | COCC#C[CH]S(C)(=O)=O + [H] | 3.932
H: CC#CCOC | [CH2]C#CCOC + [H] | 3.952

## Exchange of bromine for chlorine with Cl

substituent: molecule | product | reaction enthalpy (eV)
fluoro: FC(Br)CCc1ccc(C(F)(F)F)cc1 | FC(Cl)CCc1ccc(C(F)(F)F)cc1 + Br | 0.035
cyanomethyl: N#CCC(Br)CCc1ccc(C(F)(F)F)cc1 | N#CCC(Cl)CCc1ccc(C(F)(F)F)cc1 + Br | 0.082
allyl: C=CCC(Br)CCc1ccc(C(F)(F)F)cc1 | C=CCC(Cl)CCc1ccc(C(F)(F)F)cc1 + Br | 0.091
H: FC(F)(F)c1ccc(CCCBr)cc1 | FC(F)(F)c1ccc(CCCCl)cc1 + Br | 0.097
amino: NC(Br)CCc1ccc(C(F)(F)F)cc1 | NC(Cl)CCc1ccc(C(F)(F)F)cc1 + Br | 0.109
acetyl: CC(=O)C(Br)CCc1ccc(C(F)(F)F)cc1 | CC(=O)C(Cl)CCc1ccc(C(F)(F)F)cc1 + Br | 0.113